# Conformers, computed (isolated molecules, atoms numbered as in the SMILES, hydrogens last, ±0.004 eV)

## CC(C)(C)[P@H]CCO

conformer	shape	relative energy (eV)
1	C1-C2-P5-C6 -77°; C2-P5-C6-C7 171°; P5-C6-C7-O8 -64°; C6-C7-O8-H23 56°	0.000
2	C1-C2-P5-C6 179°; C2-P5-C6-C7 104°; P5-C6-C7-O8 62°; C6-C7-O8-H23 -56°	0.020
3	C1-C2-P5-C6 -77°; C2-P5-C6-C7 171°; P5-C6-C7-O8 61°; C6-C7-O8-H23 -74°	0.036
4	C1-C2-P5-C6 -73°; C2-P5-C6-C7 -176°; P5-C6-C7-O8 -178°; C6-C7-O8-H23 179°	0.043
5	C1-C2-P5-C6 52°; C2-P5-C6-C7 -173°; P5-C6-C7-O8 -179°; C6-C7-O8-H23 64°	0.049

## C1C[C@H]2C[C@H](SC[C@H]3CCSO3)C[C@@H]2CS1

conformer	shape	relative energy (eV)
1	C4-C5-S6-C7 -171°; C5-S6-C7-C8 -76°; S6-C7-C8-C9 -51°; C4 on C3 equatorial; C13 on C14 equatorial	0.000
2	C4-C5-S6-C7 -170°; C5-S6-C7-C8 -73°; S6-C7-C8-C9 -52°; C4 on C3 equatorial; C13 on C14 equatorial	0.019
3	C4-C5-S6-C7 71°; C5-S6-C7-C8 79°; S6-C7-C8-C9 68°; C4 on C3 equatorial; C13 on C14 equatorial	0.022
4	C4-C5-S6-C7 71°; C5-S6-C7-C8 78°; S6-C7-C8-C9 68°; C4 on C3 equatorial; C13 on C14 equatorial	0.023
5	C4-C5-S6-C7 96°; C5-S6-C7-C8 -72°; S6-C7-C8-C9 -53°; C4 on C3 equatorial; C13 on C14 equatorial	0.034

## C1C[C@H]2C[C@H](SC[C@@H]3CCSO3)C[C@H]2CS1

conformer	shape	relative energy (eV)
1	C4-C5-S6-C7 53°; C5-S6-C7-C8 75°; S6-C7-C8-C9 50°; C4 on C3 equatorial; C13 on C14 axial	0.000
2	C4-C5-S6-C7 57°; C5-S6-C7-C8 71°; S6-C7-C8-C9 49°	0.092
3	C4-C5-S6-C7 63°; C5-S6-C7-C8 -175°; S6-C7-C8-C9 -63°; C4 on C3 equatorial; C13 on C14 axial	0.095
4	C4-C5-S6-C7 -69°; C5-S6-C7-C8 111°; S6-C7-C8-C9 46°; C4 on C3 equatorial; C13 on C14 axial	0.098

## C1C[C@H]2C[C@@H](SC[C@H]3CCSO3)C[C@@H]2CS1

conformer	shape	relative energy (eV)
1	C4-C5-S6-C7 -176°; C5-S6-C7-C8 78°; S6-C7-C8-C9 173°; C4 on C3 equatorial; C13 on C14 equatorial	0.000
2	C4-C5-S6-C7 -53°; C5-S6-C7-C8 -73°; S6-C7-C8-C9 -51°; C4 on C3 equatorial; C13 on C14 equatorial	0.002
3	C4-C5-S6-C7 -173°; C5-S6-C7-C8 77°; S6-C7-C8-C9 68°; C4 on C3 equatorial; C13 on C14 equatorial	0.010
4	C4-C5-S6-C7 -172°; C5-S6-C7-C8 173°; S6-C7-C8-C9 63°; C4 on C3 equatorial; C13 on C14 equatorial	0.037
5	C4-C5-S6-C7 -171°; C5-S6-C7-C8 -177°; S6-C7-C8-C9 66°; C4 on C3 equatorial; C13 on C14 equatorial	0.039

## C#C[C@H]1N[C@](/C=N/O)([N+](=O)[O-])CC[C@H]1NC(C)=O

conformer	shape	relative energy (eV)
1	N4-C5-C6-N7 -9°; C6-N7-O8-H23 -180°; N4-C5-N9-O10 19°; C13-C14-N15-C16 -82°; C14-N15-C16-C17 -177°; C2 on C3 equatorial; C6 on C5 equatorial; N9 on C5 axial; N15 on C14 axial	0.000
2	N4-C5-C6-N7 -9°; C6-N7-O8-H23 -180°; N4-C5-N9-O10 18°; C13-C14-N15-C16 -83°; C14-N15-C16-C17 -174°; C2 on C3 equatorial; C6 on C5 equatorial; N9 on C5 axial; N15 on C14 axial	0.002
3	N4-C5-C6-N7 137°; C6-N7-O8-H23 -179°; N4-C5-N9-O10 -150°; C13-C14-N15-C16 -83°; C14-N15-C16-C17 -177°; C2 on C3 equatorial; C6 on C5 equatorial; N9 on C5 axial; N15 on C14 axial	0.031
4	N4-C5-C6-N7 139°; C6-N7-O8-H23 -179°; N4-C5-N9-O10 -134°; C13-C14-N15-C16 -164°; C14-N15-C16-C17 -172°; C2 on C3 axial; C6 on C5 axial; N9 on C5 equatorial; N15 on C14 equatorial	0.161

## C#C[C@H]1N[C@](/C=N/O)([N+](=O)[O-])CC[C@@H]1NC(C)=O

conformer	shape	relative energy (eV)
1	N4-C5-C6-N7 -11°; C6-N7-O8-H23 -180°; N4-C5-N9-O10 -162°; C13-C14-N15-C16 -64°; C14-N15-C16-C17 -172°; C2 on C3 equatorial; C6 on C5 equatorial; N9 on C5 axial; N15 on C14 equatorial	0.000
2	N4-C5-C6-N7 -114°; C6-N7-O8-H23 179°; N4-C5-N9-O10 -156°; C13-C14-N15-C16 -63°; C14-N15-C16-C17 -174°; C2 on C3 equatorial; C6 on C5 equatorial; N9 on C5 axial; N15 on C14 equatorial	0.032
3	N4-C5-C6-N7 135°; C6-N7-O8-H23 180°; N4-C5-N9-O10 -149°; C13-C14-N15-C16 137°; C14-N15-C16-C17 -8°; C2 on C3 equatorial; C6 on C5 equatorial; N9 on C5 axial; N15 on C14 equatorial	0.075
4	N4-C5-C6-N7 140°; C6-N7-O8-H23 -179°; N4-C5-N9-O10 50°; C13-C14-N15-C16 162°; C14-N15-C16-C17 173°; C2 on C3 axial; C6 on C5 axial; N9 on C5 equatorial; N15 on C14 axial	0.085
5	N4-C5-C6-N7 4°; C6-N7-O8-H23 -179°; N4-C5-N9-O10 -16°; C13-C14-N15-C16 155°; C14-N15-C16-C17 174°; hydrogen bond N15-H···O10 2.10 Å	0.091